Relaxed molecules, calculated positions (Å). Atoms in the order of the SMILES, hydrogens last

C=C/C=C(\C(=O)C(F)(F)F)C(F)F

Bonds of each atom but hydrogen, with their lengths:
C1: C2 1.340, H14 1.079, H15 1.083
C2: C1 1.340, C3 1.449, H16 1.078
C3: C2 1.449, C4 1.349, H17 1.083
C4: C3 1.349, C5 1.483, C11 1.507
C5: C4 1.483, O6 1.205, C7 1.550
O6: C5 1.205
C7: C5 1.550, F8 1.340, F9 1.316, F10 1.335
F8: C7 1.340
F9: C7 1.316
F10: C7 1.335
C11: C4 1.507, F12 1.362, F13 1.353, H18 1.088
F12: C11 1.362
F13: C11 1.353

C3=C4 E: C2 and C11 on opposite sides

18
C=C/C=C(\C(=O)C(F)(F)F)C(F)F
C 0.966 3.227 -0.146
C 0.912 1.901 -0.334
C -0.017 1.095 0.432
C -0.204 -0.240 0.371
C 0.585 -1.097 -0.546
O 1.702 -0.852 -0.927
C -0.104 -2.370 -1.099
F -1.300 -2.056 -1.616
F 0.621 -2.935 -2.041
F -0.306 -3.263 -0.127
C -1.236 -0.892 1.254
F -0.604 -1.618 2.217
F -1.983 0.039 1.891
H 1.650 3.846 -0.706
H 0.329 3.715 0.581
H 1.565 1.420 -1.044
H -0.658 1.643 1.112
H -1.916 -1.559 0.729

C=CC[C@@](O)(OC)[N+](=O)[O-]

Bonds of each atom but hydrogen, with their lengths:
C1: C2 1.332, H11 1.080, H12 1.081
C2: C1 1.332, C3 1.496, H13 1.083
C3: C2 1.496, C4 1.514, H14 1.088, H15 1.090
C4: C3 1.514, O5 1.369, O6 1.368, N8 1.581
O5: C4 1.369, H16 0.971
O6: C4 1.368, C7 1.427
C7: O6 1.427, H17 1.084, H18 1.086, H19 1.092
N8: C4 1.581, O9 1.209, O10 1.226
O9: N8 1.209
O10: N8 1.226

19
C=CC[C@@](O)(OC)[N+](=O)[O-]
C 2.911 0.748 0.070
C 2.020 -0.087 0.603
C 0.664 0.346 1.063
C -0.446 -0.242 0.217
O -0.429 -1.610 0.184
O -1.634 0.295 0.631
C -2.791 -0.193 -0.046
N -0.217 0.235 -1.273
O -0.162 1.427 -1.469
O -0.137 -0.636 -2.132
H 3.878 0.398 -0.259
H 2.690 1.799 -0.049
H 2.256 -1.139 0.705
H 0.567 1.429 1.044
H 0.464 -0.003 2.076
H -0.359 -1.872 -0.748
H -3.634 0.302 0.422
H -2.879 -1.270 0.066
H -2.760 0.072 -1.105